Calculated conformers (gas phase, atoms numbered as in the SMILES, hydrogens last, machine-learned potential, ±0.004 eV)

**CN(C)C(=C=O)CC(F)(F)F**

conformer	shape	relative energy (eV)
1	C1-N2-C4-C5 -64°; N2-C4-C7-C8 -81°; C4-C7-C8-F9 177°	0.000
2	C1-N2-C4-C5 -37°; N2-C4-C7-C8 -158°; C4-C7-C8-F9 63°	0.076

19
CN(C)C(=C=O)CC(F)(F)F conformer 1, 0.000 eV
C 1.4727 -1.1859 0.1991
N 0.0371 -0.9395 0.1651
C -0.6894 -1.8698 1.0183
C -0.3247 0.4304 0.3785
C -0.0359 0.9652 1.5547
O 0.2455 1.3542 2.6146
C -1.0072 1.2133 -0.6985
C -0.0590 1.7412 -1.7491
F -0.7297 2.3843 -2.7139
F 0.8178 2.6093 -1.2299
F 0.6472 0.7702 -2.3356
H 1.8981 -1.0583 1.2044
H 1.9732 -0.5051 -0.4835
H 1.6627 -2.2087 -0.1230
H -0.4792 -2.8876 0.6930
H -0.4071 -1.7823 2.0769
H -1.7575 -1.6871 0.9280
H -1.7330 0.5776 -1.2046
H -1.5315 2.0786 -0.2945

19
CN(C)C(=C=O)CC(F)(F)F conformer 2, 0.076 eV
C 1.9579 1.0764 0.3877
N 0.8989 0.5623 -0.4672
C 1.4426 -0.2271 -1.5666
C -0.1350 -0.1293 0.2446
C 0.2112 -0.8782 1.2812
O 0.5912 -1.4315 2.2332
C -1.5283 -0.0466 -0.3086
C -2.6112 -0.3143 0.7007
F -2.6186 0.5830 1.6893
F -3.8165 -0.2834 0.1235
F -2.4728 -1.5231 1.2679
H 1.5229 1.6947 1.1690
H 2.6295 1.6852 -0.2147
H 2.5537 0.2806 0.8574
H 2.0122 -1.0952 -1.2101
H 2.0987 0.4010 -2.1674
H 0.6318 -0.5813 -2.1999
H -1.6774 0.9653 -0.6831
H -1.6909 -0.7385 -1.1371

**CN(C)C(=C=O)CCCO**

conformer	shape	relative energy (eV)
1	C1-N2-C4-C5 98°; N2-C4-C7-C8 -72°; C4-C7-C8-C9 75°; C7-C8-C9-O10 -73°; C8-C9-O10-H23 56°	0.000
2	C1-N2-C4-C5 -34°; N2-C4-C7-C8 -84°; C4-C7-C8-C9 47°; C7-C8-C9-O10 51°; C8-C9-O10-H23 -76°	0.010
3	C1-N2-C4-C5 116°; N2-C4-C7-C8 -48°; C4-C7-C8-C9 -49°; C7-C8-C9-O10 86°; C8-C9-O10-H23 -31°	0.067
4	C1-N2-C4-C5 24°; N2-C4-C7-C8 58°; C4-C7-C8-C9 63°; C7-C8-C9-O10 59°; C8-C9-O10-H23 66°	0.127
5	C1-N2-C4-C5 -30°; N2-C4-C7-C8 -64°; C4-C7-C8-C9 174°; C7-C8-C9-O10 61°; C8-C9-O10-H23 -179°	0.132

**CN(C)C(=C=O)CN**

conformer	shape	relative energy (eV)
1	C1-N2-C4-C5 31°; N2-C4-C7-N8 62°; C4-C7-N8-H17 -52°	0.000
2	C1-N2-C4-C5 97°; N2-C4-C7-N8 -64°; C4-C7-N8-H17 53°	0.061
3	C1-N2-C4-C5 -31°; N2-C4-C7-N8 72°; C4-C7-N8-H17 69°	0.066
4	C1-N2-C4-C5 94°; N2-C4-C7-N8 178°; C4-C7-N8-H17 60°	0.076

18
CN(C)C(=C=O)CN conformer 1, 0.000 eV
C 0.1778 0.4192 -1.8809
N -0.3974 0.0106 -0.6107
C -1.7246 0.5862 -0.4276
C 0.4561 0.2484 0.5116
C 1.3088 1.2574 0.5243
O 2.1184 2.1005 0.4992
C 0.3680 -0.7080 1.6751
N 0.7243 -2.0823 1.3507
H 0.3184 1.5080 -1.9534
H -0.4881 0.1142 -2.6862
H 1.1417 -0.0663 -2.0153
H -1.7054 1.6836 -0.4596
H -2.1305 0.2749 0.5321
H -2.3839 0.2224 -1.2146
H -0.6567 -0.7129 2.0522
H 0.9997 -0.3578 2.4909
H 0.1795 -2.3759 0.5489
H 1.6939 -2.1221 1.0632

18
CN(C)C(=C=O)CN conformer 2, 0.061 eV
C -0.1161 -1.8015 0.3918
N -0.2895 -0.5671 -0.3647
C -0.1658 -0.8062 -1.7931
C 0.5542 0.4850 0.1147
C 1.7155 0.7415 -0.4601
O 2.7072 0.9930 -1.0232
C 0.0590 1.3184 1.2561
N -1.1337 2.0542 0.8398
H 0.8644 -2.2608 0.2093
H -0.8940 -2.5094 0.1082
H -0.2088 -1.5951 1.4557
H -0.9096 -1.5418 -2.0947
H 0.8249 -1.1929 -2.0750
H -0.3457 0.1217 -2.3306
H -0.1211 0.6590 2.1153
H 0.8317 2.0273 1.5535
H -1.7959 1.3915 0.4550
H -1.5769 2.4832 1.6420

18
CN(C)C(=C=O)CN conformer 3, 0.066 eV
C 0.7068 -1.8083 0.9794
N -0.1739 -0.8121 0.3925
C -0.9592 -0.1381 1.4232
C 0.5014 0.0918 -0.4842
C 1.7669 0.4124 -0.2556
O 2.9071 0.5995 -0.0845
C -0.2060 0.6825 -1.6657
N -1.1964 1.6871 -1.2654
H 1.2393 -2.3353 0.1908
H 0.1067 -2.5231 1.5396
H 1.4432 -1.3730 1.6724
H -0.3167 0.3682 2.1573
H -1.5641 -0.8797 1.9440
H -1.6102 0.5924 0.9544
H 0.5432 1.0681 -2.3665
H -0.7399 -0.1275 -2.1635
H -0.7236 2.5023 -0.8958
H -1.7246 1.9927 -2.0725

18
CN(C)C(=C=O)CN conformer 4, 0.076 eV
C -1.3573 1.3753 -0.2748
N -0.0186 0.8612 -0.5368
C 0.2446 0.7934 -1.9641
C 0.2465 -0.3567 0.1596
C 0.0496 -1.5262 -0.4287
O -0.0447 -2.5392 -1.0064
C 0.7225 -0.2889 1.5913
N 0.9376 -1.5651 2.2507
H -1.4358 2.3868 -0.6713
H -1.5346 1.4114 0.7974
H -2.1354 0.7530 -0.7370
H -0.4412 0.1135 -2.4917
H 1.2655 0.4577 -2.1299
H 0.1248 1.7871 -2.3925
H 1.6541 0.2779 1.6107
H 0.0027 0.2820 2.1816
H 1.6336 -2.1138 1.7641
H 0.0860 -2.1095 2.2779